**Computed acidities of NCCOC(=O)CC(N)=O (gas phase, 298.15 K, machine-learned potential, ±0.5 kcal/mol)**

ion formed,atom,deprotonation enthalpy (kcal/mol)
NCCOC(=O)[CH-]C(N)=O,C,344.7
[NH-]C(=O)CC(=O)OCCN,N,354.5